Conformers, computed (isolated molecules, atoms numbered as in the SMILES, hydrogens last, ±0.1 kcal/mol)

**C=C[C@@H](O/C=C\[Si](C)(C)C)C(C)=O**

| conformer | shape | ΔE (kcal/mol) |
| --- | --- | --- |
| 1 | C1-C2-C3-O4 -5°; C2-C3-O4-C5 -168°; C3-O4-C5-C6 -170°; C5-C6-Si7-C8 -63°; C2-C3-C11-C12 -92° | 0.00 |
| 2 | C1-C2-C3-O4 -4°; C2-C3-O4-C5 -80°; C3-O4-C5-C6 171°; C5-C6-Si7-C8 63°; C2-C3-C11-C12 -101° | 0.05 |
| 3 | C1-C2-C3-O4 -5°; C2-C3-O4-C5 -81°; C3-O4-C5-C6 172°; C5-C6-Si7-C8 134°; C2-C3-C11-C12 -99° | 1.02 |
| 4 | C1-C2-C3-O4 -148°; C2-C3-O4-C5 -165°; C3-O4-C5-C6 -169°; C5-C6-Si7-C8 180°; C2-C3-C11-C12 -89° | 1.33 |
| 5 | C1-C2-C3-O4 134°; C2-C3-O4-C5 -68°; C3-O4-C5-C6 -175°; C5-C6-Si7-C8 61°; C2-C3-C11-C12 -90° | 1.70 |

**CC#Cc1cc(C2CC2)[nH]n1**

| conformer | shape | ΔE (kcal/mol) |
| --- | --- | --- |
| 1 | C5-C6-C7-C8 -25° | 0.00 |
| 2 | C5-C6-C7-C8 34° | 0.17 |

**CC(C)c1ccc(Cl)o1**

| conformer | shape | ΔE (kcal/mol) |
| --- | --- | --- |
| 1 | C1-C2-C4-C5 -118° | 0.00 |
| 2 | C1-C2-C4-C5 61° | 1.32 |

**Sc1nccs1**

| conformer | shape | ΔE (kcal/mol) |
| --- | --- | --- |
| 1 | H7-S1-C2-N3 0° | 0.00 |
| 2 | H7-S1-C2-N3 179° | 0.41 |

**N#CCC[C@@H](CC=O)[C@H]1CO1**

| conformer | shape | ΔE (kcal/mol) |
| --- | --- | --- |
| 1 | C2-C3-C4-C5 -77°; C3-C4-C5-C6 58°; C4-C5-C6-C7 -85°; C5-C6-C7-O8 -9°; C4-C5-C9-C10 96° | 0.00 |
| 2 | C2-C3-C4-C5 179°; C3-C4-C5-C6 169°; C4-C5-C6-C7 -73°; C5-C6-C7-O8 -4°; C4-C5-C9-C10 101° | 0.07 |
| 3 | C2-C3-C4-C5 54°; C3-C4-C5-C6 54°; C4-C5-C6-C7 57°; C5-C6-C7-O8 -92°; C4-C5-C9-C10 99° | 0.76 |
| 4 | C2-C3-C4-C5 71°; C3-C4-C5-C6 163°; C4-C5-C6-C7 62°; C5-C6-C7-O8 -2°; C4-C5-C9-C10 102° | 0.82 |
| 5 | C2-C3-C4-C5 73°; C3-C4-C5-C6 -58°; C4-C5-C6-C7 -61°; C5-C6-C7-O8 -11°; C4-C5-C9-C10 92° | 1.25 |

**CN(/C=C/C(F)F)CC=O**

| conformer | shape | ΔE (kcal/mol) |
| --- | --- | --- |
| 1 | C1-N2-C3-C4 -8°; C3-C4-C5-F6 118°; C1-N2-C8-C9 -69°; N2-C8-C9-O10 -2° | 0.00 |
| 2 | C1-N2-C3-C4 -159°; C3-C4-C5-F6 118°; C1-N2-C8-C9 75°; N2-C8-C9-O10 -5° | 0.20 |
| 3 | C1-N2-C3-C4 -159°; C3-C4-C5-F6 120°; C1-N2-C8-C9 80°; N2-C8-C9-O10 -176° | 1.09 |
| 4 | C1-N2-C3-C4 151°; C3-C4-C5-F6 123°; C1-N2-C8-C9 146°; N2-C8-C9-O10 156° | 1.15 |
| 5 | C1-N2-C3-C4 8°; C3-C4-C5-F6 123°; C1-N2-C8-C9 66°; N2-C8-C9-O10 -138° | 1.43 |